Calculated vibrations of C=C[C@H]1C=C(C#N)C1, C7H7N (isolated molecules, harmonic):

Harmonic vibrations (cm^-1): 72, 85, 172, 238, 311, 362, 424, 523, 538, 612, 684, 798, 879, 941, 943, 957, 989, 1009, 1022, 1093, 1188, 1197, 1212, 1232, 1274, 1303, 1325, 1464, 1480, 1636, 1692, 2272, 3070, 3072, 3131, 3140, 3149, 3215, 3241
Zero-point energy: 74.3 kcal/mol
Entropy at 298.15 K (vibrations below 60 cm^-1 counted as 60): 362.7 J/(mol K)
Rotational constants (GHz): 8.967, 0.963, 0.930